Isomers of C9H7F3N2OS, calculated (gas phase, 298.15 K, ±0.7 kcal/mol)

isomer	enthalpy above the lowest of these (kcal/mol)
NC(=O)[C@@H]1CSc2nc(C(F)(F)F)ccc21	0.0
O=CNC(=S)Nc1ccc(C(F)(F)F)cc1	3.7